## Reaction thermochemistry (calculated, isolated molecules, 298.15 K, ±0.6 kcal/mol)

reaction                                                                               ΔH (kcal/mol)  Gibbs energy of reaction (kcal/mol)
CC1NC1P(C)C + FC(F)F → CP(C)C1NC1C(F)(F)F + C                                          -7.7           -6.1
COC(O)C1NC1S(C)(=O)=O → CS(=O)(=O)C1NC1C=O + CO                                        14.5           1.5
CS(=O)(=O)C1NC1c1ccc(C(F)(F)F)c(Cl)c1 + Cl → CS(=O)(=O)C1NC1c1ccc(C(F)(F)F)cc1 + ClCl  25.9           25.0